## Computed conformers (gas phase, atoms numbered as in the SMILES, hydrogens last, from a machine-learned potential, ±0.1 kcal/mol)

### CN(Cc1ccccc1)C(=O)Cc1ccccc1

| conformer | shape | relative energy (kcal/mol) |
| --- | --- | --- |
| 1 | C1-N2-C3-C4 -70°; N2-C3-C4-C5 161°; C1-N2-C10-O11 -1°; N2-C10-C12-C13 -81°; C10-C12-C13-C14 -57° | 0.00 |
| 2 | C1-N2-C3-C4 -68°; N2-C3-C4-C5 -64°; C1-N2-C10-O11 169°; N2-C10-C12-C13 80°; C10-C12-C13-C14 -132° | 0.16 |
| 3 | C1-N2-C3-C4 -68°; N2-C3-C4-C5 -62°; C1-N2-C10-O11 169°; N2-C10-C12-C13 77°; C10-C12-C13-C14 -136° | 0.19 |
| 4 | C1-N2-C3-C4 87°; N2-C3-C4-C5 7°; C1-N2-C10-O11 4°; N2-C10-C12-C13 -80°; C10-C12-C13-C14 -45° | 0.39 |
| 5 | C1-N2-C3-C4 -75°; N2-C3-C4-C5 116°; C1-N2-C10-O11 179°; N2-C10-C12-C13 -68°; C10-C12-C13-C14 -44° | 0.59 |

### C=Cc1c(C#Cc2cnsn2)cc(P(C)C)nc1C

| conformer | shape | relative energy (kcal/mol) |
| --- | --- | --- |
| 1 | C1-C2-C3-C4 -38°; C12-C13-P14-C15 -135° | 0.00 |
| 2 | C1-C2-C3-C4 -40°; C12-C13-P14-C15 -129° | 0.23 |
| 3 | C1-C2-C3-C4 144°; C12-C13-P14-C15 -130° | 0.58 |
| 4 | C1-C2-C3-C4 40°; C12-C13-P14-C15 135° | 0.67 |
| 5 | C1-C2-C3-C4 39°; C12-C13-P14-C15 80° | 0.78 |

### C=CCCc1cccc(-c2ccncc2)c1

| conformer | shape | relative energy (kcal/mol) |
| --- | --- | --- |
| 1 | C1-C2-C3-C4 116°; C2-C3-C4-C5 -68°; C3-C4-C5-C6 -91°; C8-C9-C10-C11 142° | 0.00 |
| 2 | C1-C2-C3-C4 118°; C2-C3-C4-C5 179°; C3-C4-C5-C6 -85°; C8-C9-C10-C11 -143° | 0.22 |
| 3 | C1-C2-C3-C4 -119°; C2-C3-C4-C5 -179°; C3-C4-C5-C6 -89°; C8-C9-C10-C11 -143° | 0.23 |
| 4 | C1-C2-C3-C4 118°; C2-C3-C4-C5 178°; C3-C4-C5-C6 95°; C8-C9-C10-C11 -142° | 0.25 |
| 5 | C1-C2-C3-C4 0°; C2-C3-C4-C5 180°; C3-C4-C5-C6 -86°; C8-C9-C10-C11 -143° | 0.39 |

### C=Cc1cc(C(F)(F)F)ccn1

| conformer | shape | relative energy (kcal/mol) |
| --- | --- | --- |
| 1 | C1-C2-C3-C4 -179°; C4-C5-C6-F7 -87° | 0.00 |
| 2 | C1-C2-C3-C4 15°; C4-C5-C6-F7 -33° | 0.69 |

### NS(=O)(=O)c1coc([N+](=O)[O-])c1/C=N/[C@H]1CNCSC1

| conformer | shape | relative energy (kcal/mol) |
| --- | --- | --- |
| 1 | H21-N1-S2-O3 -173°; N1-S2-C5-C6 -121°; O7-C8-N9-O10 177°; C8-C12-C13-N14 155°; C13-N14-C15-C16 122°; N14 on C15 equatorial; hydrogen bond N1-H···N14 2.08 Å | 0.00 |
| 2 | H21-N1-S2-O3 -168°; N1-S2-C5-C6 -122°; O7-C8-N9-O10 -2°; C8-C12-C13-N14 156°; C13-N14-C15-C16 -114°; N14 on C15 equatorial; hydrogen bond N1-H···N14 2.07 Å | 1.83 |
| 3 | H21-N1-S2-O3 34°; N1-S2-C5-C6 -117°; O7-C8-N9-O10 179°; C8-C12-C13-N14 158°; C13-N14-C15-C16 121°; N14 on C15 equatorial; hydrogen bond N1-H···N14 2.21 Å | 1.99 |
| 4 | H21-N1-S2-O3 58°; N1-S2-C5-C6 -121°; O7-C8-N9-O10 178°; C8-C12-C13-N14 155°; C13-N14-C15-C16 114°; hydrogen bond N1-H···N14 2.08 Å | 5.35 |
| 5 | H21-N1-S2-O3 130°; N1-S2-C5-C6 0°; O7-C8-N9-O10 0°; C8-C12-C13-N14 179°; C13-N14-C15-C16 115°; N14 on C15 equatorial | 5.54 |

### NS(=O)(=O)c1coc([N+](=O)[O-])c1/C=N\[C@H]1CNCSC1

| conformer | shape | relative energy (kcal/mol) |
| --- | --- | --- |
| 1 | H21-N1-S2-O3 -138°; N1-S2-C5-C6 -117°; O7-C8-N9-O10 -179°; C8-C12-C13-N14 68°; C13-N14-C15-C16 109°; N14 on C15 equatorial | 0.00 |
| 2 | H21-N1-S2-O3 121°; N1-S2-C5-C6 -123°; O7-C8-N9-O10 3°; C8-C12-C13-N14 -75°; C13-N14-C15-C16 132°; N14 on C15 equatorial | 0.15 |
| 3 | H21-N1-S2-O3 122°; N1-S2-C5-C6 13°; O7-C8-N9-O10 0°; C8-C12-C13-N14 106°; C13-N14-C15-C16 134°; N14 on C15 equatorial | 0.85 |
| 4 | H21-N1-S2-O3 -131°; N1-S2-C5-C6 0°; O7-C8-N9-O10 177°; C8-C12-C13-N14 -99°; C13-N14-C15-C16 104°; N14 on C15 equatorial | 1.16 |